Geometry (calculated, isolated molecules, Å, at the energy minimum)

17
C4H9NO3
O 3.101 0.566 0.985
H -1.936 -1.110 -1.506
H 1.398 0.332 2.212
C -1.506 0.458 -0.249
N -1.862 -0.945 -0.511
C -0.028 0.690 -0.531
C 2.341 0.170 0.138
H 2.675 -0.063 -0.885
H -2.103 1.161 -0.837
H 0.209 0.398 -1.557
H -1.695 0.660 0.803
C 0.867 -0.093 0.426
H 0.193 1.752 -0.422
H -0.200 -1.646 0.075
H -2.763 -1.164 -0.109
O 0.745 -1.477 0.243
O 0.565 0.313 1.726

Structure: NCCC(O)(O)C=O

34
C14H16N4
H -0.249 -1.465 2.560
C -2.234 0.246 1.666
C -1.498 -0.868 0.930
C 0.746 0.135 -1.667
H 0.315 -1.114 -3.354
H -1.520 0.761 2.315
H -0.488 -2.719 1.350
N 4.409 3.179 -2.196
N -0.362 -0.458 -0.979
H -4.127 -0.762 1.838
H -2.841 -3.012 2.080
N 3.829 1.685 -3.982
C 0.971 -0.342 -2.978
H 3.301 3.112 -0.473
H 2.187 -0.199 -4.743
H -2.156 -1.326 0.185
H -3.875 0.491 3.039
H -2.603 0.977 0.945
C 2.576 1.664 -1.916
C 1.529 1.132 -1.137
H 5.353 3.041 -4.034
H 1.337 1.500 -0.139
H -2.197 -0.911 4.194
N -0.344 -0.281 0.252
C -3.379 -0.318 2.501
C 4.549 2.633 -3.437
C 3.436 2.693 -1.465
C 1.993 0.158 -3.742
H -3.710 -1.790 4.047
C -2.140 -2.489 2.737
H -1.757 -3.227 3.442
C -0.992 -1.926 1.905
C -2.878 -1.378 3.475
C 2.819 1.178 -3.220

Structure: c1ncc2cc(/N=N/C3CCCCC3)ccc2n1

20
C6H11NO2
C 0.587 -1.186 0.104
H 0.928 1.193 -2.075
C 0.307 1.287 -0.014
H 1.974 2.195 -1.053
H 2.425 -1.792 -0.867
C 1.388 1.280 -1.081
H -0.989 -0.158 -0.938
H 1.192 -1.147 -1.964
C -0.435 -0.051 -0.001
H -4.305 -0.385 1.728
C 1.649 -1.037 -0.972
N -2.660 -0.250 0.862
H 1.069 -1.157 1.084
H 0.091 -2.153 0.003
O 2.302 0.216 -0.890
H -1.076 -0.030 2.145
C -1.421 -0.110 1.115
O -3.408 -0.279 2.051
H -0.391 2.105 -0.198
H 0.773 1.458 0.960

Structure: O/N=C/C1CCOCC1